Computed heats of reaction (gas phase, 298.15 K, ±0.03 eV):

reaction: type; reaction enthalpy (eV)
N#CCC(N)=O + ClCl (chlorine) ⇌ N#CC(Cl)C(N)=O + Cl (hydrogen chloride): chlorination of a saturated carbon; -0.845
N#CCC(N)=O + C (methane) ⇌ C#N (hydrogen cyanide) + CCC(N)=O: exchange of groups with methane; 0.358
N#CCC(N)=O + O (water) ⇌ NC(=O)CC(N)=O: addition of water to the C≡N bond; -0.875
N#CCC(N)=O + C (methane) ⇌ CCC#N + NC=O (formamide): exchange of groups with methane; 0.294
CSC(Br)CCc1ccncc1 + ClCl (chlorine) ⇌ CSC(Br)CCc1ccncc1Cl + Cl (hydrogen chloride): chlorination of the aromatic ring; -1.274
CSC(Br)CCc1ccncc1 + ClCl (chlorine) ⇌ CSC(Br)CCc1ccnc(Cl)c1 + Cl (hydrogen chloride): chlorination of the aromatic ring; -1.339
CSC(Br)CCc1ccncc1 ⇌ CSC=CCc1ccncc1 + Br (hydrogen bromide): loss of hydrogen bromide; 0.732
CSC(Br)CCc1ccncc1 + N (ammonia) ⇌ CSC(N)CCc1ccncc1 + Br (hydrogen bromide): exchange of bromine for amino; 0.169
NC(N)C(=O)OCC(=O)O + O (water) ⇌ NC(N)C(=O)O + O=C(O)CO: hydrolysis of the C(=O)-O bond; 0.002
NC(N)C(=O)OCC(=O)O ⇌ COC(=O)C(N)N + O=C=O (carbon dioxide): loss of carbon dioxide; -0.346
NC(N)C(=O)OCC(=O)O + ClCl (chlorine) ⇌ NC(N)C(=O)OC(Cl)C(=O)O + Cl (hydrogen chloride): chlorination of a saturated carbon; -1.031
NC(N)C(=O)OCC(=O)O + ClCl (chlorine) ⇌ NC(N)(Cl)C(=O)OCC(=O)O + Cl (hydrogen chloride): chlorination of a saturated carbon; -1.433